**Geometry, computed (gas phase, Å, at the energy minimum)**

**O=C(Nc1ncoc1Br)c1nc[nH]n1, C6H4BrN5O2**

Rotational constants (GHz): 1.056, 0.287, 0.236

18
O=C(Nc1ncoc1Br)c1nc[nH]n1 C6H4BrN5O2
O -0.7489 -0.0190 -1.7466
C -0.5859 -0.1160 -0.5540
N 0.6229 0.0177 0.0813
C 1.7854 0.4192 -0.5591
N 2.5890 1.4014 -0.0003
C 3.5642 1.5216 -0.8347
O 3.4951 0.7137 -1.9122
C 2.3491 -0.0066 -1.7154
Br 1.9456 -1.3188 -2.9356
C -1.6993 -0.4058 0.3959
N -2.9776 -0.6436 0.0034
C -3.5972 -0.8309 1.1472
N -2.7311 -0.7092 2.1713
N -1.5014 -0.4354 1.7061
H 0.6121 0.0737 1.0875
H 4.4101 2.1816 -0.7758
H -4.6414 -1.0508 1.2821
H -2.8907 -0.7928 3.1589

**O=C(Nc1ncoc1/N=C/[C@@H]1C[C@@H]2C[C@@H]2O1)c1cn[nH]c1, C13H13N5O3**

Rotational constants (GHz): 0.322, 0.300, 0.168

34
O=C(Nc1ncoc1/N=C/[C@@H]1C[C@@H]2C[C@@H]2O1)c1cn[nH]c1 C13H13N5O3
O -0.0536 1.2604 0.4484
C 0.7403 1.3634 -0.4729
N 0.3401 1.4773 -1.7766
C -0.9849 1.6037 -2.1884
N -1.2726 2.5000 -3.1994
C -2.5532 2.4053 -3.3405
O -3.1510 1.5373 -2.5143
C -2.1313 0.9830 -1.7755
N -2.5302 0.0459 -0.8606
C -1.6743 -0.7997 -0.4343
C -2.0616 -1.7696 0.6407
C -1.7906 -1.2331 2.0702
C -0.5962 -2.0271 2.5462
C 0.6385 -1.9762 1.6722
C -0.3678 -3.0784 1.5140
O -1.3212 -2.9803 0.4889
C 2.1953 1.3209 -0.2688
C 3.2731 1.2391 -1.1813
N 4.4418 1.2110 -0.5576
N 4.1202 1.2747 0.7490
C 2.7975 1.3378 0.9734
H 1.0165 1.7832 -2.4560
H -3.1788 2.9361 -4.0348
H -0.6615 -0.8799 -0.8291
H -3.1177 -2.0006 0.5054
H -1.6192 -0.1586 2.0549
H -2.6490 -1.4418 2.7064
H -0.4925 -2.2372 3.5995
H 0.6932 -1.1995 0.9239
H 1.5807 -2.2396 2.1305
H -0.1096 -4.1011 1.7375
H 3.2540 1.1823 -2.2570
H 4.8578 1.2704 1.4288
H 2.3677 1.3909 1.9573

**O=C(Nc1ncon1)[C@@H]1C[C@@H]2CCCC[C@@H]2[C@H]2CCCS[C@@H]21, C16H23N3O2S**

Rotational constants (GHz): 0.437, 0.186, 0.151

45
O=C(Nc1ncon1)[C@@H]1C[C@@H]2CCCC[C@@H]2[C@H]2CCCS[C@@H]21 C16H23N3O2S
O -2.3336 -0.2579 1.0039
C -1.6586 0.7106 1.2830
N -1.9997 1.4306 2.4219
C -1.3640 2.4709 3.0617
N -0.6432 3.4624 2.4391
C -0.3260 4.2090 3.4440
O -0.7871 3.7948 4.6156
N -1.4862 2.6060 4.3574
C -0.4735 1.1479 0.4426
C -0.8600 1.0990 -1.0539
C 0.1952 0.4038 -1.9057
C -0.1425 0.4476 -3.3977
C -1.3067 -0.4616 -3.7772
C -1.0260 -1.8940 -3.3394
C -0.7549 -1.9513 -1.8416
C 0.4032 -1.0409 -1.4275
C 0.6376 -1.1399 0.1031
C 1.8792 -1.9892 0.3766
C 2.1776 -2.2231 1.8510
C 2.4261 -0.9148 2.5817
S 0.9780 0.1606 2.5456
C 0.7459 0.2427 0.7422
H -2.6814 0.9475 2.9888
H 0.2539 5.1154 3.4328
H -0.1957 2.1597 0.7190
H -1.0135 2.1173 -1.4157
H -1.8082 0.5732 -1.1547
H 1.1398 0.9427 -1.7782
H 0.7402 0.1303 -3.9614
H -0.3498 1.4792 -3.6922
H -1.4717 -0.4161 -4.8547
H -2.2279 -0.1123 -3.3038
H -1.8636 -2.5442 -3.5965
H -0.1524 -2.2694 -3.8824
H -0.5227 -2.9746 -1.5346
H -1.6533 -1.6606 -1.2905
H 1.3046 -1.4105 -1.9316
H -0.2277 -1.6323 0.5565
H 1.7574 -2.9485 -0.1322
H 2.7433 -1.4993 -0.0882
H 3.0623 -2.8570 1.9478
H 1.3439 -2.7461 2.3234
H 3.2740 -0.3846 2.1425
H 2.6414 -1.0762 3.6370
H 1.6263 0.7531 0.3419

**O=C(Nc1ncon1)[C@@H]1C[C@@H]2CCCC[C@H]2[C@@H]2CCCS[C@H]21, C16H23N3O2S**

Rotational constants (GHz): 0.329, 0.196, 0.142

45
O=C(Nc1ncon1)[C@@H]1C[C@@H]2CCCC[C@H]2[C@@H]2CCCS[C@H]21 C16H23N3O2S
O 0.8301 3.0102 1.6657
C 1.2459 2.4986 0.6507
N 2.1441 3.2203 -0.1298
C 2.6742 2.9713 -1.3681
N 3.6478 3.8228 -1.8457
C 3.8910 3.3042 -3.0013
O 3.1745 2.2275 -3.2931
N 2.3348 2.0043 -2.1833
C 0.7968 1.1394 0.1646
C -0.5263 1.3324 -0.5810
C -1.1178 0.0046 -1.0211
C -2.4116 0.2298 -1.7974
C -3.0311 -1.0820 -2.2562
C -3.2641 -1.9999 -1.0647
C -1.9779 -2.2301 -0.2775
C -1.3343 -0.9195 0.1822
C -0.0124 -1.1473 0.9378
C -0.2075 -2.0307 2.1740
C 1.0785 -2.3709 2.9202
C 1.8106 -1.1379 3.4190
S 2.2839 -0.0608 2.0536
C 0.6293 0.1852 1.3426
H 2.4202 4.1025 0.2733
H 4.5986 3.6403 -3.7394
H 1.5296 0.7247 -0.5277
H -0.3637 1.9736 -1.4505
H -1.2313 1.8444 0.0814
H -0.3991 -0.4872 -1.6907
H -3.1206 0.7597 -1.1515
H -2.2133 0.8825 -2.6506
H -3.9673 -0.8966 -2.7849
H -2.3563 -1.5719 -2.9644
H -4.0099 -1.5465 -0.4046
H -3.6729 -2.9570 -1.3925
H -2.1954 -2.8715 0.5755
H -1.2589 -2.7691 -0.9051
H -2.0337 -0.4148 0.8651
H 0.6802 -1.6527 0.2525
H -0.8977 -1.5209 2.8564
H -0.6874 -2.9644 1.8855
H 1.7441 -2.9348 2.2632
H 0.8380 -3.0135 3.7709
H 1.1910 -0.5713 4.1170
H 2.7362 -1.4016 3.9285
H 0.0113 0.6747 2.1014

**O=C(Nc1ncon1)[C@@H]1C[C@H]2CCCC[C@@H]2[C@@H]2CCCS[C@@H]21, C16H23N3O2S**

Rotational constants (GHz): 0.527, 0.163, 0.145

45
O=C(Nc1ncon1)[C@@H]1C[C@H]2CCCC[C@@H]2[C@@H]2CCCS[C@@H]21 C16H23N3O2S
O 1.8879 1.1619 0.4652
C 1.8961 -0.0330 0.6506
N 2.6254 -0.6117 1.6753
C 3.2672 0.0724 2.6810
N 3.7447 -0.6492 3.7549
C 4.2726 0.2880 4.4680
O 4.1730 1.5035 3.9527
N 3.4823 1.3628 2.7254
C 1.1801 -1.0529 -0.2269
C 1.0400 -0.5130 -1.6574
C -0.1142 0.4704 -1.8053
C -0.2295 1.0491 -3.2319
C -1.3668 0.4078 -4.0188
C -2.7181 0.6594 -3.3338
C -2.5970 0.6467 -1.7980
C -1.4135 -0.2171 -1.3829
C -1.3813 -0.6192 0.0945
C -1.4337 0.5539 1.0728
C -1.5878 0.0831 2.5151
C -0.3924 -0.7292 2.9830
S -0.1336 -2.2295 1.9995
C -0.1856 -1.5608 0.3084
H 2.4413 -1.5817 1.8870
H 4.7748 0.1911 5.4151
H 1.8292 -1.9324 -0.2489
H 1.9779 -0.0411 -1.9544
H 0.8734 -1.3608 -2.3307
H 0.0708 1.2974 -1.1193
H 0.7183 0.9260 -3.7597
H -0.4102 2.1246 -3.1728
H -1.1868 -0.6664 -4.1027
H -1.3885 0.7929 -5.0387
H -3.1204 1.6197 -3.6595
H -3.4310 -0.1021 -3.6540
H -2.4403 1.6628 -1.4286
H -3.5234 0.2868 -1.3452
H -1.4898 -1.1598 -1.9423
H -2.2734 -1.2268 0.2871
H -0.5416 1.1771 0.9859
H -2.2859 1.1840 0.8137
H -2.4950 -0.5178 2.6122
H -1.6943 0.9473 3.1741
H 0.5069 -0.1130 2.9733
H -0.5327 -1.0940 4.0001
H -0.3948 -2.4571 -0.2829

**O=C(Nc1ncon1)[C@@H]1CCC[C@@H]2CC[C@H](/C=N/O)[C@@H]21, C13H18N4O3**

Rotational constants (GHz): 0.596, 0.224, 0.203

38
O=C(Nc1ncon1)[C@@H]1CCC[C@@H]2CC[C@H](/C=N/O)[C@@H]21 C13H18N4O3
O 0.9609 -2.3562 -1.7730
C 0.1872 -1.5900 -1.2453
N -0.7459 -0.8539 -1.9586
C -0.8621 -0.9334 -3.3313
N -0.8459 -2.1145 -4.0353
C -1.0760 -1.6910 -5.2315
O -1.2433 -0.3751 -5.3420
N -1.0875 0.1392 -4.0462
C 0.1853 -1.3682 0.2586
C -1.1854 -1.2657 0.9262
C -1.0011 -1.2043 2.4401
C -0.1565 0.0026 2.8317
C 1.2245 -0.0038 2.1712
C 1.9490 1.3581 2.3024
C 2.1334 1.8903 0.8651
C 1.0540 1.1725 0.0409
C -0.2547 1.8905 0.2069
N -1.1705 1.7772 -0.6690
O -2.2988 2.5328 -0.3310
C 1.1572 -0.2456 0.6528
H -1.0735 0.0199 -1.5538
H -1.1546 -2.2725 -6.1336
H 0.6494 -2.2845 0.6338
H -1.7325 -0.3834 0.5928
H -1.7831 -2.1352 0.6488
H -1.9716 -1.1562 2.9348
H -0.5140 -2.1227 2.7817
H -0.6976 0.9101 2.5509
H -0.0286 0.0481 3.9153
H 1.8085 -0.8047 2.6298
H 1.3399 2.0443 2.8933
H 2.9057 1.2684 2.8133
H 3.1118 1.6061 0.4792
H 2.0595 2.9755 0.8038
H 1.2932 1.1477 -1.0228
H -0.4163 2.5415 1.0642
H -2.8671 2.4227 -1.0978
H 2.1472 -0.5864 0.3335